Bond dissociation enthalpy by substituent, computed (isolated molecules, 298.15 K, ±0.5 kcal/mol)

substituent: molecule, product, bond dissociation enthalpy (kcal/mol)
amino: CC(N)=[N+]=[N-], [CH2]C(N)=[N+]=[N-] + [H], 63.9
methoxy: COC(C)=[N+]=[N-], [CH2]C(=[N+]=[N-])OC + [H], 64.3
fluoro: CC(F)=[N+]=[N-], [CH2]C(F)=[N+]=[N-] + [H], 65.5
hydroxy: CC(O)=[N+]=[N-], [CH2]C(O)=[N+]=[N-] + [H], 65.8
phenoxy: CC(=[N+]=[N-])Oc1ccccc1, [CH2]C(=[N+]=[N-])Oc1ccccc1 + [H], 67.9
acetoxy: CC(=O)OC(C)=[N+]=[N-], [CH2]C(=[N+]=[N-])OC(C)=O + [H], 69.0
ethyl: CCC(C)=[N+]=[N-], [CH2]C(CC)=[N+]=[N-] + [H], 72.2
tert-butyl: CC(=[N+]=[N-])C(C)(C)C, [CH2]C(=[N+]=[N-])C(C)(C)C + [H], 72.3
cyclobutyl: CC(=[N+]=[N-])C1CCC1, [CH2]C(=[N+]=[N-])C1CCC1 + [H], 72.5
benzyl: CC(Cc1ccccc1)=[N+]=[N-], [CH2]C(Cc1ccccc1)=[N+]=[N-] + [H], 72.7
aminomethyl: CC(CN)=[N+]=[N-], [CH2]C(CN)=[N+]=[N-] + [H], 73.1
cyclopropyl: CC(=[N+]=[N-])C1CC1, [CH2]C(=[N+]=[N-])C1CC1 + [H], 73.4
allyl: C=CCC(C)=[N+]=[N-], [CH2]C(CC=C)=[N+]=[N-] + [H], 73.5
bromo: CC(Br)=[N+]=[N-], [CH2]C(Br)=[N+]=[N-] + [H], 73.6
methylthio: CSC(C)=[N+]=[N-], [CH2]C(=[N+]=[N-])SC + [H], 73.7
2-oxopropyl: CC(=O)CC(C)=[N+]=[N-], [CH2]C(CC(C)=O)=[N+]=[N-] + [H], 74.0
carboxymethyl: CC(CC(=O)O)=[N+]=[N-], [CH2]C(CC(=O)O)=[N+]=[N-] + [H], 74.3
cyanomethyl: CC(CC#N)=[N+]=[N-], [CH2]C(CC#N)=[N+]=[N-] + [H], 74.7
2-furyl: CC(=[N+]=[N-])c1ccco1, [CH2]C(=[N+]=[N-])c1ccco1 + [H], 74.8
oxiranyl: CC(=[N+]=[N-])C1CO1, [CH2]C(=[N+]=[N-])C1CO1 + [H], 74.8
hydroxymethyl: CC(CO)=[N+]=[N-], [CH2]C(CO)=[N+]=[N-] + [H], 74.9
methylsulfinyl: CC(=[N+]=[N-])S(C)=O, [CH2]C(=[N+]=[N-])S(C)=O + [H], 75.0
2-thienyl: CC(=[N+]=[N-])c1cccs1, [CH2]C(=[N+]=[N-])c1cccs1 + [H], 75.1
4-aminophenyl: CC(=[N+]=[N-])c1ccc(N)cc1, [CH2]C(=[N+]=[N-])c1ccc(N)cc1 + [H], 75.7
4-fluorophenyl: CC(=[N+]=[N-])c1ccc(F)cc1, [CH2]C(=[N+]=[N-])c1ccc(F)cc1 + [H], 76.4
4-methylphenyl: CC(=[N+]=[N-])c1ccc(C)cc1, [CH2]C(=[N+]=[N-])c1ccc(C)cc1 + [H], 76.4
vinyl: C=CC(C)=[N+]=[N-], [CH2]C(C=C)=[N+]=[N-] + [H], 76.5
isopropenyl: C=C(C)C(C)=[N+]=[N-], [CH2]C(=[N+]=[N-])C(=C)C + [H], 76.7
4-chlorophenyl: CC(=[N+]=[N-])c1ccc(Cl)cc1, [CH2]C(=[N+]=[N-])c1ccc(Cl)cc1 + [H], 77.0
methylsulfonyl: CC(=[N+]=[N-])S(C)(=O)=O, [CH2]C(=[N+]=[N-])S(C)(=O)=O + [H], 79.5
H: CC=[N+]=[N-], [CH2]C=[N+]=[N-] + [H], 83.2
trimethylsilyl: CC(=[N+]=[N-])[Si](C)(C)C, [CH2]C(=[N+]=[N-])[Si](C)(C)C + [H], 84.2
trifluoromethyl: CC(=[N+]=[N-])C(F)(F)F, [CH2]C(=[N+]=[N-])C(F)(F)F + [H], 87.3
dihydroxyboryl: CC(=[N+]=[N-])B(O)O, [CH2]C(=[N+]=[N-])B(O)O + [H], 87.6
cyano: CC(C#N)=[N+]=[N-], [CH2]C(C#N)=[N+]=[N-] + [H], 88.3
methoxycarbonyl: COC(=O)C(C)=[N+]=[N-], [CH2]C(=[N+]=[N-])C(=O)OC + [H], 88.7
carboxy: CC(=[N+]=[N-])C(=O)O, [CH2]C(=[N+]=[N-])C(=O)O + [H], 88.8
acetyl: CC(=O)C(C)=[N+]=[N-], [CH2]C(=[N+]=[N-])C(C)=O + [H], 89.2
nitro: CC(=[N+]=[N-])[N+](=O)[O-], [CH2]C(=[N+]=[N-])[N+](=O)[O-] + [H], 89.4
formyl: CC(C=O)=[N+]=[N-], [CH2]C(C=O)=[N+]=[N-] + [H], 89.5